# Computed bonds broken and formed (isolated molecules, 298.15 K, bond dissociation enthalpies in kJ/mol, from a machine-learned potential, ±1.9 kJ/mol)

C=C(C)CCC(=O)O + Cl -> C=C(C)CCCl + O=CO: ΔH 55.3 kJ/mol
  broken: C-C in C=C(C)CCC(=O)O 390.1, Cl-H in Cl 431.1
  formed: C-Cl in C=C(C)CCCl 354.3, C-H in O=CO 411.6

C=C(C)CCC=O + OO -> O + C=C(C)CC(O)C=O: ΔH -270.2 kJ/mol
  broken: H-C in C=C(C)CCC=O 378.9, O-O in OO 209.5
  formed: H-O in O 496.4, C-O in C=C(C)CC(O)C=O 362.2

C=C(C)CCCN + F -> NCF + C=C(C)CC: ΔH 14.1 kJ/mol
  broken: C-C in C=C(C)CCCN 344.1, F-H in F 570.3
  formed: C-F in NCF 475.2, C-H in C=C(C)CC 425.1

C=C(C)CCN + OO -> C=C(C)C(O)CN + O: ΔH -276.7 kJ/mol
  broken: C-H in C=C(C)CCN 368.3, O-O in OO 209.5
  formed: C-O in C=C(C)C(O)CN 358.1, H-O in O 496.4

C=CCCC=C + OO -> C=CCC(O)C=C + O: ΔH -273.7 kJ/mol
  broken: C-H in C=CCCC=C 357.9, O-O in OO 209.5
  formed: C-O in C=CCC(O)C=C 344.7, H-O in O 496.4